## Calculated bond dissociation enthalpies (isolated molecules, 298.15 K, machine-learned potential, ±0.02 eV)

### CN(C)CC(C)(C)c1ccccc1

| bond | radicals formed | bond dissociation enthalpy (eV) |
| --- | --- | --- |
| C-N | methyl radical ([CH3]) + C[N]CC(C)(C)c1ccccc1 | 3.312 |
| C-N | C[N]C + [CH2]C(C)(C)c1ccccc1 | 3.409 |
| C-C | [CH2]N(C)C + C[C](C)c1ccccc1 | 2.863 |
| C-C | C[C](CN(C)C)c1ccccc1 + methyl radical ([CH3]) | 3.224 |
| C-C | C[C](C)CN(C)C + phenyl radical ([c]1ccccc1) | 4.187 |
| C-H | [CH2]N(C)CC(C)(C)c1ccccc1 + hydrogen atom ([H]) | 3.948 |
| C-H | CN(C)[CH]C(C)(C)c1ccccc1 + hydrogen atom ([H]) | 3.971 |
| C-H | [CH2]C(C)(CN(C)C)c1ccccc1 + hydrogen atom ([H]) | 4.403 |
| C-H | CN(C)CC(C)(C)c1[c]cccc1 + hydrogen atom ([H]) | 4.817 |
| C-H | CN(C)CC(C)(C)c1c[c]ccc1 + hydrogen atom ([H]) | 4.866 |
| C-H | CN(C)CC(C)(C)c1cc[c]cc1 + hydrogen atom ([H]) | 4.893 |

### CC1CCN(S)C1

| bond | radicals formed | bond dissociation enthalpy (eV) |
| --- | --- | --- |
| C-C | methyl radical ([CH3]) + SN1C[CH]CC1 | 3.789 |
| N-S | CC1CC[N]C1 + sulfanyl radical ([SH]) | 2.584 |
| C-H | [CH2]C1CCN(S)C1 + hydrogen atom ([H]) | 4.407 |
| C-H | C[C]1CCN(S)C1 + hydrogen atom ([H]) | 4.146 |
| C-H | CC1[CH]CN(S)C1 + hydrogen atom ([H]) | 4.238 |
| C-H | CC1C[CH]N(S)C1 + hydrogen atom ([H]) | 3.971 |
| S-H | CC1CCN([S])C1 + hydrogen atom ([H]) | 2.955 |
| C-H | CC1[CH]N(S)CC1 + hydrogen atom ([H]) | 3.977 |

### C1CSC2NCCC2C1

| bond | radicals formed | bond dissociation enthalpy (eV) |
| --- | --- | --- |
| C-H | [CH]1CSC2NCCC2C1 + hydrogen atom ([H]) | 4.246 |
| C-H | [CH]1CCC2CCNC2S1 + hydrogen atom ([H]) | 4.050 |
| C-H | C1CS[C]2NCCC2C1 + hydrogen atom ([H]) | 3.787 |
| N-H | C1CSC2[N]CCC2C1 + hydrogen atom ([H]) | 4.076 |
| C-H | [CH]1CC2CCCSC2N1 + hydrogen atom ([H]) | 3.923 |
| C-H | [CH]1CNC2SCCCC12 + hydrogen atom ([H]) | 4.236 |
| C-H | C1CSC2NCC[C]2C1 + hydrogen atom ([H]) | 4.058 |
| C-H | [CH]1CCSC2NCCC12 + hydrogen atom ([H]) | 4.252 |

### C[Si](C)(C)c1ccc(O)s1

| bond | radicals formed | bond dissociation enthalpy (eV) |
| --- | --- | --- |
| C-Si | methyl radical ([CH3]) + C[Si](C)c1ccc(O)s1 | 3.973 |
| C-Si | C[Si](C)C + Oc1cc[c]s1 | 4.902 |
| C-O | C[Si](C)(C)c1cc[c]s1 + hydroxyl radical ([OH]) | 4.787 |
| C-H | [CH2][Si](C)(C)c1ccc(O)s1 + hydrogen atom ([H]) | 4.401 |
| C-H | C[Si](C)(C)c1[c]cc(O)s1 + hydrogen atom ([H]) | 4.925 |
| C-H | C[Si](C)(C)c1c[c]c(O)s1 + hydrogen atom ([H]) | 5.027 |
| O-H | C[Si](C)(C)c1ccc([O])s1 + hydrogen atom ([H]) | 3.071 |